## Electron affinities of radicals (calculated, isolated molecules, 298.15 K, machine-learned potential, ±2 kJ/mol)

radical: anion | electron affinity (kJ/mol)
- CCC1[CH]C(=O)N(C=O)C1: CCC1[CH-]C(=O)N(C=O)C1 | 219.2
- CC(C)(C)C[N]S(C)(=O)=O: CC(C)(C)C[N-]S(C)(=O)=O | 282.2
- [CH2]S(=O)(=O)NCC(C)(C)C: [CH2-]S(=O)(=O)NCC(C)(C)C | 207.5